Reaction thermochemistry (calculated, isolated molecules, 298.15 K, ±3 kJ/mol)

reaction: type; heat of reaction (kJ/mol); ΔG (kJ/mol)
- FC(F)(F)c1nnc2scnc2c1CC(Cl)c1cc[nH]c1 + Cl -> FC(F)(F)c1nnc2scnc2c1CCc1cc[nH]c1 + ClCl: reverse of the chlorination of a saturated carbon; 125; 120
- FC(F)(F)c1nnc(Cl)[nH]1 + Cl -> FC(F)(F)c1nnc[nH]1 + ClCl: reverse of the chlorination of the aromatic ring; 104; 102
- COC1NCCN1 + Cc1noc(OCn2cnnc2C(F)(F)F)n1 -> FC(F)(F)c1nncn1COc1nc(COC2NCCN2)no1 + C: reverse of the exchange of groups with methane; -14; 6
- FC(F)(F)c1nnc(Cl)o1 + Cl -> FC(F)(F)c1nnco1 + ClCl: reverse of the chlorination of the aromatic ring; 99; 96
- Cc1nnn[nH]1 + FC(F)F -> FC(F)(F)c1nnn[nH]1 + C: reverse of the exchange of groups with methane; 22; 31
- Cc1nnno1 + FC(F)F -> FC(F)(F)c1nnno1 + C: reverse of the exchange of groups with methane; 44; 51
- FC(F)(F)c1nsc(C(Cl)CCc2ccccc2)n1 + Cl -> FC(F)(F)c1nsc(CCCc2ccccc2)n1 + ClCl: reverse of the chlorination of a saturated carbon; 117; 113
- O=[N+]([O-])c1cocc1N=Cc1nnoc1C(F)(F)F + O -> FC(F)(F)c1onnc1C=Nc1ccoc1 + O[N+](=O)[O-]: reverse of the nitration of the aromatic ring with nitric acid; 101; 93
- CCCCCNc1nccn1C(F)(F)F -> FC(F)(F)n1ccnc1NCC1CCC1 + [H][H]: reverse of the opening of the four-membered ring with hydrogen; 139; 108
- FC(F)(F)n1cnnc1Cl + Cl -> FC(F)(F)n1cnnc1 + ClCl: reverse of the chlorination of the aromatic ring; 100; 97
- FC(F)(F)n1nnnc1Cl + Cl -> FC(F)(F)n1cnnn1 + ClCl: reverse of the chlorination of the aromatic ring; 92; 89